**Computed conformers of CC(=O)NCC(=O)c1cc(O)cc(C(=O)OC2CCCCC2)c1 (isolated molecules, atoms numbered as in the SMILES, hydrogens last, from a machine-learned potential, ±0.4 kJ/mol)**

{"conformer": "1", "shape": "C1-C2-N4-C5 180°; C2-N4-C5-C6 -180°; N4-C5-C6-O7 1°; C5-C6-C8-C9 0°; C9-C10-O11-H31 180°; O16 on C17 equatorial", "energy_above_the_lowest_kj_per_mol": 0.0}
{"conformer": "2", "shape": "C1-C2-N4-C5 179°; C2-N4-C5-C6 -176°; N4-C5-C6-O7 -1°; C5-C6-C8-C9 -178°; C9-C10-O11-H31 -180°; O16 on C17 equatorial", "energy_above_the_lowest_kj_per_mol": 0.9}
{"conformer": "3", "shape": "C1-C2-N4-C5 -178°; C2-N4-C5-C6 175°; N4-C5-C6-O7 0°; C5-C6-C8-C9 1°; C9-C10-O11-H31 0°; O16 on C17 equatorial", "energy_above_the_lowest_kj_per_mol": 2.5}
{"conformer": "4", "shape": "C1-C2-N4-C5 -178°; C2-N4-C5-C6 178°; N4-C5-C6-O7 0°; C5-C6-C8-C9 1°; C9-C10-O11-H31 1°; O16 on C17 equatorial", "energy_above_the_lowest_kj_per_mol": 2.6}
{"conformer": "5", "shape": "C1-C2-N4-C5 176°; C2-N4-C5-C6 -171°; N4-C5-C6-O7 -1°; C5-C6-C8-C9 -1°; C9-C10-O11-H31 -180°; O16 on C17 equatorial", "energy_above_the_lowest_kj_per_mol": 3.3}